Bond lengths and angles, calculated (gas phase, atoms numbered as in the SMILES, hydrogens last)

CC[C@H](N)C[N+](=O)[O-]:

| bond | length (Å) |
| --- | --- |
| C1-C2 | 1.522 |
| C2-C3 | 1.524 |
| C3-N4 | 1.458 |
| C3-C5 | 1.522 |
| C5-N6 | 1.491 |
| N6=O7 | 1.220 |
| N6-O8 | 1.225 |

| angle | value (degrees) |
| --- | --- |
| C1-C2-C3 | 112.7 |
| C2-C3-N4 | 110.1 |
| C2-C3-C5 | 108.6 |
| N4-C3-C5 | 109.1 |
| C3-C5-N6 | 110.0 |
| C5-N6-O7 | 117.7 |
| C5-N6-O8 | 117.3 |
| O7-N6-O8 | 125.0 |

CCC[C@H](N)CC(C)C:

| bond | length (Å) |
| --- | --- |
| C1-C2 | 1.522 |
| C2-C3 | 1.523 |
| C3-C4 | 1.522 |
| C4-N5 | 1.464 |
| C4-C6 | 1.522 |
| C6-C7 | 1.528 |
| C7-C8 | 1.525 |
| C7-C9 | 1.524 |

| angle | value (degrees) |
| --- | --- |
| C1-C2-C3 | 112.0 |
| C2-C3-C4 | 114.3 |
| C3-C4-N5 | 109.4 |
| C3-C4-C6 | 110.3 |
| N5-C4-C6 | 109.4 |
| C4-C6-C7 | 116.0 |
| C6-C7-C8 | 112.1 |
| C6-C7-C9 | 109.6 |
| C8-C7-C9 | 110.3 |